# Calculated tautomers (isolated molecules, 298.15 K, ±1.4 to 3 kJ/mol)

tautomer A,tautomer B,ΔH (A to B) (kJ/mol),ΔG (A to B) (kJ/mol),B at equilibrium (%)
Cc1cc(O)c[nH]1,C=C1C=C(O)CN1,61,67,<1
Cc1cc(O)c[nH]1,C=C1CC(O)=CN1,86,90,<1
Cc1cc(O)c[nH]1,C=C1CC(=O)CN1,33,36,<1
Cc1cc(O)cc(OC23CCCCC2CCSC3)c1,C=C1C=C(OC23CCCCC2CCSC3)C=C(O)C1,118,119,<1
Cc1cc(O)cc(OC23CCCCC2CCSC3)c1,CC1=CC(OC23CCCCC2CCSC3)=CC(=O)C1,51,50,<1
Cc1cc(O)cc(OC23CCCCC2CCSC3)c1,CC1=CC(=O)CC(OC23CCCCC2CCSC3)=C1,70,69,<1
Cc1cc(O)cc(OC23CCCCC2CCSC3)c1,C=C1CC(=O)C=C(OC23CCCCC2CCSC3)C1,66,68,<1